## Calculated conformers of CC(=O)C[C@H]1CC[C@H]1CCO (isolated molecules, atoms numbered as in the SMILES, hydrogens last, ±0.4 kJ/mol)

conformer	shape	ΔE (kJ/mol)
1	C1-C2-C4-C5 -63°; C2-C4-C5-C6 177°; C7-C8-C9-C10 -166°; C8-C9-C10-O11 -63°; C9-C10-O11-H27 -68°; hydrogen bond O11-H···O3 2.18 Å	0.00
2	C1-C2-C4-C5 177°; C2-C4-C5-C6 -175°; C7-C8-C9-C10 -78°; C8-C9-C10-O11 178°; C9-C10-O11-H27 179°	4.27
3	C1-C2-C4-C5 160°; C2-C4-C5-C6 -179°; C7-C8-C9-C10 -168°; C8-C9-C10-O11 -175°; C9-C10-O11-H27 172°	5.43
4	C1-C2-C4-C5 177°; C2-C4-C5-C6 -175°; C7-C8-C9-C10 -76°; C8-C9-C10-O11 -69°; C9-C10-O11-H27 60°	5.63
5	C1-C2-C4-C5 -175°; C2-C4-C5-C6 70°; C7-C8-C9-C10 -77°; C8-C9-C10-O11 178°; C9-C10-O11-H27 -179°	7.21